Vibrations, computed (gas phase, harmonic):

**O=C=C/C=C/C(F)F, C5H4F2O**

Harmonic vibrations (cm^-1): 49, 100, 134, 183, 251, 347, 451, 508, 523, 583, 615, 674, 838, 977, 1048, 1078, 1115, 1168, 1179, 1257, 1332, 1370, 1377, 1465, 1712, 2189, 3097, 3160, 3188, 3211
Zero-point energy: 50.3 kcal/mol
Entropy at 298.15 K (vibrations below 60 cm^-1 counted as 60): 373.1 J/(mol K)
Rotational constants (GHz): 7.519, 0.674, 0.654

**O=C=C/C=C\C(F)F, C5H4F2O**

Harmonic vibrations (cm^-1): 21, 77, 117, 204, 243, 418, 491, 517, 526, 599, 633, 684, 763, 985, 989, 1083, 1114, 1151, 1173, 1268, 1341, 1368, 1392, 1494, 1702, 2189, 3112, 3175, 3205, 3220
Zero-point energy: 50.4 kcal/mol
Entropy at 298.15 K (vibrations below 60 cm^-1 counted as 60): 373.7 J/(mol K)
Rotational constants (GHz): 6.332, 0.756, 0.744

**O=C=C/C=C/C1CC1, C7H8O**

Harmonic vibrations (cm^-1): 58, 96, 137, 170, 238, 340, 405, 507, 521, 604, 652, 781, 812, 826, 856, 923, 975, 1015, 1050, 1079, 1095, 1121, 1137, 1160, 1204, 1231, 1268, 1332, 1399, 1433, 1471, 1515, 1701, 2179, 3134, 3145, 3147, 3154, 3169, 3203, 3233, 3246
Zero-point energy: 81.1 kcal/mol
Entropy at 298.15 K (vibrations below 60 cm^-1 counted as 60): 375.3 J/(mol K)
Rotational constants (GHz): 7.329, 0.771, 0.730

**O=C=C/C=C\C=O, C5H4O2**

Harmonic vibrations (cm^-1): 101, 126, 168, 231, 378, 404, 541, 624, 686, 763, 824, 962, 991, 1024, 1078, 1128, 1260, 1324, 1433, 1481, 1618, 1729, 2181, 2951, 3167, 3198, 3209
Zero-point energy: 48.0 kcal/mol
Entropy at 298.15 K (vibrations below 60 cm^-1 counted as 60): 344.2 J/(mol K)
Rotational constants (GHz): 8.223, 1.319, 1.136

**O=C=C/C=C\Cc1ccccc1, C11H10O**

Harmonic vibrations (cm^-1): 17, 23, 79, 131, 134, 206, 255, 349, 410, 415, 473, 512, 554, 570, 620, 628, 643, 709, 741, 752, 837, 860, 918, 940, 976, 986, 988, 1005, 1019, 1051, 1096, 1107, 1144, 1172, 1200, 1214, 1223, 1281, 1305, 1336, 1344, 1368, 1462, 1485, 1492, 1532, 1633, 1653, 1691, 2180, 3040, 3080, 3162, 3170, 3173, 3182, 3186, 3195, 3207, 3210
Zero-point energy: 110.5 kcal/mol
Entropy at 298.15 K (vibrations below 60 cm^-1 counted as 60): 434.5 J/(mol K)
Rotational constants (GHz): 2.457, 0.389, 0.352

**O=C=C/C=C/F, C4H3FO**

Harmonic vibrations (cm^-1): 106, 126, 278, 315, 477, 501, 591, 658, 807, 923, 1088, 1138, 1164, 1256, 1332, 1427, 1718, 2189, 3197, 3208, 3220
Zero-point energy: 36.8 kcal/mol
Entropy at 298.15 K (vibrations below 60 cm^-1 counted as 60): 325.1 J/(mol K)
Rotational constants (GHz): 26.788, 1.313, 1.252